Conformers of C=C[C@H]1CC[C@@H](C(C)(C)C)C1=O, calculated (gas phase, atoms numbered as in the SMILES, hydrogens last, from a machine-learned potential, ±0.4 kJ/mol)

conformer	shape	ΔE (kJ/mol)
1	C1-C2-C3-C4 3°; C5-C6-C7-C8 -49°	0.0
2	C1-C2-C3-C4 -134°; C5-C6-C7-C8 -48°	3.0
3	C1-C2-C3-C4 136°; C5-C6-C7-C8 72°	3.3
4	C1-C2-C3-C4 11°; C5-C6-C7-C8 57°	4.2
5	C1-C2-C3-C4 120°; C5-C6-C7-C8 58°	7.3